**Bonds broken and formed (computed, gas phase, 298.15 K, bond dissociation enthalpies in kcal/mol, from a machine-learned potential, ±0.5 kcal/mol)**

C=CCOC(=O)OC + [H][H] → COC(=O)OC + C=C; broken C-C in C=CCOC(=O)OC 99.8, H-H in [H][H] 104.1; formed C-H in COC(=O)OC 99.8, C-H in C=C 110.5; ΔH 203.9 - 210.3 = -6.4 kcal/mol

C#Cc1cc(N)on1 + ClCl → C#Cc1cc(Cl)on1 + NCl; broken C-N in C#Cc1cc(N)on1 112.9, Cl-Cl in ClCl 57.8; formed C-Cl in C#Cc1cc(Cl)on1 99.3, N-Cl in NCl 61.3; ΔH 170.7 - 160.6 = 10.1 kcal/mol

C#CC(CO)CO + C → CO + C#CC(C)CO; broken O-C in C#CC(CO)CO 95.4, C-H in C 104.7; formed O-C in CO 91.8, C-H in C#CC(C)CO 102.6; ΔH 200.1 - 194.4 = 5.7 kcal/mol

CCCCCC=O + CCl → CCC(C)CCC=O + Cl; broken C-H in CCCCCC=O 99.2, C-Cl in CCl 83.6; formed C-C in CCC(C)CCC=O 87.8, H-Cl in Cl 103.0; ΔH 182.8 - 190.8 = -8.0 kcal/mol